# Computed bond dissociation enthalpy by substituent (gas phase, 298.15 K, machine-learned potential, ±0.6 kcal/mol)

substituent: molecule; product; bond dissociation enthalpy (kcal/mol)
- acetyl: COC(=O)CNC(=O)c1cccc(C(C)=O)c1; COC(=O)CNC(=O)c1cc[c]c(C(C)=O)c1 + [H]; 112.3
- carbamoyl: COC(=O)CNC(=O)c1cccc(C(N)=O)c1; COC(=O)CNC(=O)c1cc[c]c(C(N)=O)c1 + [H]; 112.4
- ethyl: CCc1cccc(C(=O)NCC(=O)OC)c1; CCc1[c]ccc(C(=O)NCC(=O)OC)c1 + [H]; 112.7
- mercapto: COC(=O)CNC(=O)c1cccc(S)c1; COC(=O)CNC(=O)c1cc[c]c(S)c1 + [H]; 113.3
- acetoxy: COC(=O)CNC(=O)c1cccc(OC(C)=O)c1; COC(=O)CNC(=O)c1cc[c]c(OC(C)=O)c1 + [H]; 113.8
- methoxycarbonyl: COC(=O)CNC(=O)c1cccc(C(=O)OC)c1; COC(=O)CNC(=O)c1cc[c]c(C(=O)OC)c1 + [H]; 113.9
- chloro: COC(=O)CNC(=O)c1cccc(Cl)c1; COC(=O)CNC(=O)c1cc[c]c(Cl)c1 + [H]; 114.7
- cyano: COC(=O)CNC(=O)c1cccc(C#N)c1; COC(=O)CNC(=O)c1cc[c]c(C#N)c1 + [H]; 114.7